## Conformers of COc1cccc(/C=C/CS(C)(=O)=O)c1, calculated (isolated molecules, atoms numbered as in the SMILES, hydrogens last, from a machine-learned potential, ±0.4 kJ/mol)

conformer	shape	ΔE (kJ/mol)
1	C1-O2-C3-C4 -180°; C6-C7-C8-C9 164°; C8-C9-C10-S11 -116°; C9-C10-S11-C12 67°	0.00
2	C1-O2-C3-C4 179°; C6-C7-C8-C9 -173°; C8-C9-C10-S11 -115°; C9-C10-S11-C12 67°	0.37
3	C1-O2-C3-C4 -1°; C6-C7-C8-C9 -6°; C8-C9-C10-S11 -116°; C9-C10-S11-C12 64°	0.96
4	C1-O2-C3-C4 0°; C6-C7-C8-C9 -9°; C8-C9-C10-S11 -116°; C9-C10-S11-C12 65°	0.97
5	C1-O2-C3-C4 -180°; C6-C7-C8-C9 -18°; C8-C9-C10-S11 -117°; C9-C10-S11-C12 65°	2.20